Bonds broken and formed, calculated (isolated molecules, 298.15 K, bond dissociation enthalpies in kcal/mol, ±0.6 kcal/mol):

O=C(C[N+](=O)[O-])c1cccc(Br)c1 + O -> O=C(O)c1cccc(Br)c1 + C[N+](=O)[O-]; broken C-C in O=C(C[N+](=O)[O-])c1cccc(Br)c1 79.8, O-H in O 118.6; formed C-O in O=C(O)c1cccc(Br)c1 109.8, C-H in C[N+](=O)[O-] 101.0; ΔH 198.4 - 210.8 = -12.4 kcal/mol

O=C(Cc1ccccc1)c1ccccc1 + ClCl -> ClCc1ccccc1 + O=C(Cl)c1ccccc1; broken C-C in O=C(Cc1ccccc1)c1ccccc1 71.7, Cl-Cl in ClCl 57.8; formed C-Cl in ClCc1ccccc1 71.6, C-Cl in O=C(Cl)c1ccccc1 84.0; ΔH 129.5 - 155.6 = -26.1 kcal/mol